Reaction enthalpies from bond strengths (computed, gas phase, 298.15 K, bond dissociation enthalpies in kJ/mol, ±1.8 kJ/mol)

CCC=CCO + N -> CN + CC=CCO: ΔH 44.6 kJ/mol
  broken: C-C in CCC=CCO 314.4, N-H in N 448.6
  formed: C-N in CN 352.4, C-H in CC=CCO 366.0